Computed geometry and vibrations (gas phase, Å, at the energy minimum)

OCC/C=C(/O)Cc1ccccc1, C11H14O2

27
C11H14O2
O 1.632 -0.918 -1.788
C 1.881 -2.248 -1.373
C 1.475 -2.477 0.078
C -0.003 -2.334 0.271
C -0.648 -1.323 0.867
O -2.012 -1.291 0.985
C -0.049 -0.103 1.501
C -0.401 1.161 0.749
C -1.640 1.776 0.933
C -1.974 2.918 0.216
C -1.073 3.462 -0.694
C 0.165 2.858 -0.879
C 0.499 1.714 -0.160
H 0.709 -0.723 -1.596
H 1.360 -2.960 -2.022
H 2.951 -2.405 -1.496
H 1.784 -3.484 0.368
H 2.027 -1.778 0.705
H -0.615 -3.137 -0.136
H -2.380 -2.061 0.543
H -0.435 -0.040 2.520
H 1.031 -0.209 1.557
H -2.344 1.350 1.634
H -2.938 3.384 0.369
H -1.334 4.351 -1.251
H 0.873 3.275 -1.582
H 1.460 1.243 -0.318

Harmonic vibrations (cm^-1): 26, 47, 73, 91, 113, 174, 228, 255, 312, 352, 394, 409, 421, 437, 482, 487, 506, 536, 628, 650, 713, 752, 820, 837, 847, 862, 890, 925, 933, 949, 991, 1006, 1019, 1034, 1051, 1094, 1099, 1127, 1160, 1173, 1201, 1204, 1227, 1232, 1238, 1295, 1326, 1336, 1357, 1368, 1380, 1425, 1443, 1475, 1488, 1491, 1519, 1534, 1633, 1653, 1731, 3003, 3036, 3052, 3096, 3104, 3114, 3135, 3177, 3182, 3191, 3198, 3207, 3791, 3825
Zero-point energy: 143.8 kcal/mol
Entropy at 298.15 K (vibrations below 60 cm^-1 counted as 60): 465.1 J/(mol K)
Rotational constants (GHz): 1.245, 0.537, 0.413

CCc1cnnc(OC)n1, C6H9N3O

19
C6H9N3O
C 2.150 -0.802 1.950
C 0.627 -0.885 2.058
C -0.008 -0.631 0.727
C -0.300 -1.674 -0.170
N -0.808 -1.448 -1.365
N -1.054 -0.185 -1.726
C -0.770 0.769 -0.848
O -1.014 2.034 -1.176
C -1.560 2.261 -2.478
N -0.249 0.618 0.378
H 2.448 0.183 1.595
H 2.533 -1.546 1.253
H 2.612 -0.973 2.920
H 0.262 -0.135 2.757
H 0.329 -1.869 2.422
H -0.120 -2.709 0.086
H -2.510 1.747 -2.592
H -1.692 3.335 -2.543
H -0.875 1.910 -3.246

Harmonic vibrations (cm^-1): 26, 92, 133, 182, 204, 231, 255, 302, 352, 472, 509, 568, 625, 709, 749, 798, 820, 910, 933, 1004, 1022, 1060, 1087, 1117, 1147, 1184, 1187, 1239, 1275, 1315, 1368, 1406, 1413, 1450, 1492, 1497, 1507, 1508, 1512, 1518, 1583, 1603, 3044, 3061, 3063, 3110, 3129, 3134, 3145, 3177, 3198
Zero-point energy: 96.4 kcal/mol
Entropy at 298.15 K (vibrations below 60 cm^-1 counted as 60): 401.8 J/(mol K)
Rotational constants (GHz): 2.921, 0.869, 0.715

CO[P@@H]CCN, C3H10NOP

16
C3H10NOP
C 0.727 -1.275 1.932
O 0.116 -0.002 1.735
P 0.902 1.021 0.714
C -0.389 1.361 -0.552
C -0.334 0.386 -1.716
N -0.443 -0.983 -1.212
H 0.771 -1.828 0.994
H 0.108 -1.811 2.647
H 1.732 -1.166 2.340
H 0.649 2.204 1.448
H -1.370 1.336 -0.071
H -0.226 2.381 -0.910
H 0.632 0.476 -2.216
H -1.107 0.644 -2.447
H -0.451 -1.645 -1.976
H -1.315 -1.098 -0.710

Harmonic vibrations (cm^-1): 72, 97, 125, 133, 232, 270, 291, 338, 448, 665, 740, 789, 849, 869, 941, 960, 1042, 1081, 1118, 1126, 1188, 1212, 1243, 1299, 1334, 1427, 1445, 1477, 1502, 1522, 1525, 1656, 2374, 2990, 3027, 3030, 3065, 3085, 3107, 3138, 3496, 3587
Zero-point energy: 85.7 kcal/mol
Entropy at 298.15 K (vibrations below 60 cm^-1 counted as 60): 376.1 J/(mol K)
Rotational constants (GHz): 3.953, 2.146, 1.551